## Bonds broken and formed, calculated (isolated molecules, 298.15 K, bond dissociation enthalpies in kJ/mol, ±3 kJ/mol)

C=Cc1cc(Cc2ccccc2)ccn1 + chloromethane, CCl → propene, C=CC + Clc1cc(Cc2ccccc2)ccn1; broken C-C in C=Cc1cc(Cc2ccccc2)ccn1 470.3, C-Cl in chloromethane, CCl 349.7; formed C-C in propene, C=CC 423.0, C-Cl in Clc1cc(Cc2ccccc2)ccn1 389.0; ΔH 820.0 - 812.0 = 8.0 kJ/mol